Conformers of c1ccc(Oc2cccs2)cc1 (2-phenoxythiophene), computed (gas phase, atoms numbered as in the SMILES, hydrogens last, from a machine-learned potential, ±0.004 eV)

conformer	shape	relative energy (eV)
1	C3-C4-O5-C6 11°; C4-O5-C6-C7 -102°	0.000
2	C3-C4-O5-C6 -104°; C4-O5-C6-C7 6°	0.049